**Bond dissociation enthalpies, computed (gas phase, 298.15 K, machine-learned potential, ±0.5 kcal/mol)**

CSCC(C)CC(N)=O

{"bond": "C-S", "radicals_formed": "methyl radical, [CH3] + CC(C[S])CC(N)=O", "bond_dissociation_enthalpy_kcal_per_mol": 73.4}
{"bond": "C-S", "radicals_formed": "C[S] + [CH2]C(C)CC(N)=O", "bond_dissociation_enthalpy_kcal_per_mol": 74.5}
{"bond": "C-C", "radicals_formed": "[CH2]SC + C[CH]CC(N)=O", "bond_dissociation_enthalpy_kcal_per_mol": 81.8}
{"bond": "C-C", "radicals_formed": "C[CH]CSC + [CH2]C(N)=O", "bond_dissociation_enthalpy_kcal_per_mol": 85.1}
{"bond": "C-C", "radicals_formed": "CSC[CH]CC(N)=O + methyl radical, [CH3]", "bond_dissociation_enthalpy_kcal_per_mol": 88.1}
{"bond": "C-C", "radicals_formed": "[CH2]C(C)CSC + N[C]=O", "bond_dissociation_enthalpy_kcal_per_mol": 89.0}
{"bond": "C-H", "radicals_formed": "CS[CH]C(C)CC(N)=O + hydrogen atom, [H]", "bond_dissociation_enthalpy_kcal_per_mol": 93.9}
{"bond": "C-H", "radicals_formed": "[CH2]SCC(C)CC(N)=O + hydrogen atom, [H]", "bond_dissociation_enthalpy_kcal_per_mol": 94.2}
{"bond": "C-H", "radicals_formed": "CSCC(C)[CH]C(N)=O + hydrogen atom, [H]", "bond_dissociation_enthalpy_kcal_per_mol": 95.1}
{"bond": "C-H", "radicals_formed": "CSC[C](C)CC(N)=O + hydrogen atom, [H]", "bond_dissociation_enthalpy_kcal_per_mol": 95.9}
{"bond": "C-N", "radicals_formed": "CSCC(C)C[C]=O + amino radical, [NH2]", "bond_dissociation_enthalpy_kcal_per_mol": 99.6}
{"bond": "C-H", "radicals_formed": "[CH2]C(CSC)CC(N)=O + hydrogen atom, [H]", "bond_dissociation_enthalpy_kcal_per_mol": 102.2}
{"bond": "N-H", "radicals_formed": "CSCC(C)CC([NH])=O + hydrogen atom, [H]", "bond_dissociation_enthalpy_kcal_per_mol": 112.9}

CSCC(C)CCO

{"bond": "C-S", "radicals_formed": "methyl radical, [CH3] + CC(C[S])CCO", "bond_dissociation_enthalpy_kcal_per_mol": 73.6}
{"bond": "C-S", "radicals_formed": "C[S] + [CH2]C(C)CCO", "bond_dissociation_enthalpy_kcal_per_mol": 74.0}
{"bond": "C-C", "radicals_formed": "[CH2]SC + C[CH]CCO", "bond_dissociation_enthalpy_kcal_per_mol": 81.1}
{"bond": "C-C", "radicals_formed": "CSC[CH]CCO + methyl radical, [CH3]", "bond_dissociation_enthalpy_kcal_per_mol": 87.3}
{"bond": "C-C", "radicals_formed": "[CH2]C(C)CSC + [CH2]O", "bond_dissociation_enthalpy_kcal_per_mol": 87.4}
{"bond": "C-C", "radicals_formed": "C[CH]CSC + [CH2]CO", "bond_dissociation_enthalpy_kcal_per_mol": 87.5}
{"bond": "C-H", "radicals_formed": "CS[CH]C(C)CCO + hydrogen atom, [H]", "bond_dissociation_enthalpy_kcal_per_mol": 92.8}
{"bond": "C-H", "radicals_formed": "CSCC(C)C[CH]O + hydrogen atom, [H]", "bond_dissociation_enthalpy_kcal_per_mol": 93.6}
{"bond": "C-H", "radicals_formed": "[CH2]SCC(C)CCO + hydrogen atom, [H]", "bond_dissociation_enthalpy_kcal_per_mol": 94.6}
{"bond": "C-O", "radicals_formed": "[CH2]CC(C)CSC + hydroxyl radical, [OH]", "bond_dissociation_enthalpy_kcal_per_mol": 94.7}
{"bond": "C-H", "radicals_formed": "CSC[C](C)CCO + hydrogen atom, [H]", "bond_dissociation_enthalpy_kcal_per_mol": 95.9}
{"bond": "C-H", "radicals_formed": "CSCC(C)[CH]CO + hydrogen atom, [H]", "bond_dissociation_enthalpy_kcal_per_mol": 99.7}
{"bond": "C-H", "radicals_formed": "[CH2]C(CCO)CSC + hydrogen atom, [H]", "bond_dissociation_enthalpy_kcal_per_mol": 101.7}
{"bond": "O-H", "radicals_formed": "CSCC(C)CC[O] + hydrogen atom, [H]", "bond_dissociation_enthalpy_kcal_per_mol": 106.1}